**Effects of one substituent, calculated (gas phase, 298.15 K, ±2 kJ/mol)**

Bond dissociation enthalpy

substituent,molecule,product,bond dissociation enthalpy (kJ/mol)
silyl,O=C(C[SiH3])C(=O)CC1CCC1,O=[C]C(=O)CC1CCC1 + [CH2][SiH3],348
nitro,O=C(CC1CCC1)C(=O)C[N+](=O)[O-],O=[C]C(=O)CC1CCC1 + [CH2][N+](=O)[O-],333
methylsulfonyl,CS(=O)(=O)CC(=O)C(=O)CC1CCC1,[CH2]S(C)(=O)=O + O=[C]C(=O)CC1CCC1,356
amino,NCC(=O)C(=O)CC1CCC1,[CH2]N + O=[C]C(=O)CC1CCC1,321
fluoro,O=C(CF)C(=O)CC1CCC1,O=[C]C(=O)CC1CCC1 + [CH2]F,339
vinyl,C=CCC(=O)C(=O)CC1CCC1,[CH2]C=C + O=[C]C(=O)CC1CCC1,285
H,CC(=O)C(=O)CC1CCC1,[CH3] + O=[C]C(=O)CC1CCC1,354

substituent,molecule,product,bond dissociation enthalpy (kJ/mol)
methylsulfonyl,CS(=O)(=O)c1cccc(C(=O)NC[N+](=O)[O-])c1,CS(=O)(=O)c1cccc(C([NH])=O)c1 + [CH2][N+](=O)[O-],401
hydroxymethyl,O=C(NC[N+](=O)[O-])c1cccc(CO)c1,[NH]C(=O)c1cccc(CO)c1 + [CH2][N+](=O)[O-],400
fluoro,O=C(NC[N+](=O)[O-])c1cccc(F)c1,[NH]C(=O)c1cccc(F)c1 + [CH2][N+](=O)[O-],399
cyclopropyl,O=C(NC[N+](=O)[O-])c1cccc(C2CC2)c1,[NH]C(=O)c1cccc(C2CC2)c1 + [CH2][N+](=O)[O-],401
chloro,O=C(NC[N+](=O)[O-])c1cccc(Cl)c1,[NH]C(=O)c1cccc(Cl)c1 + [CH2][N+](=O)[O-],399
tert-butyl,CC(C)(C)c1cccc(C(=O)NC[N+](=O)[O-])c1,CC(C)(C)c1cccc(C([NH])=O)c1 + [CH2][N+](=O)[O-],400
hydroxy,O=C(NC[N+](=O)[O-])c1cccc(O)c1,[NH]C(=O)c1cccc(O)c1 + [CH2][N+](=O)[O-],400
nitro,O=C(NC[N+](=O)[O-])c1cccc([N+](=O)[O-])c1,[NH]C(=O)c1cccc([N+](=O)[O-])c1 + [CH2][N+](=O)[O-],400

Proton affinity

substituent,molecule,product,proton affinity (kJ/mol)
isopropenyl,C=C(C)CC(N)(C#N)OC,C=C(C)CC(N)(C#[NH+])OC,803
fluoromethyl,COC(N)(C#N)CCF,COC(N)(C#[NH+])CCF,802
ethyl,CCCC(N)(C#N)OC,CCCC(N)(C#[NH+])OC,797
amino,COC(N)(C#N)CN,COC(N)(C#[NH+])CN,809
H,COC(C)(N)C#N,COC(C)(N)C#[NH+],793
isopropyl,COC(N)(C#N)CC(C)C,COC(N)(C#[NH+])CC(C)C,806
carboxy,COC(N)(C#N)CC(=O)O,COC(N)(C#[NH+])CC(=O)O,798